Conformers, calculated (gas phase, atoms numbered as in the SMILES, hydrogens last, ±0.004 eV):

**C1C[C@H]2Cc3[nH]nnc3CC[C@H]2CS1**

conformer	shape	ΔE (eV)
1	C4 on C3 axial; C11 on C12 equatorial	0.000
2	C4 on C3 axial; C11 on C12 equatorial	0.015
3	C4 on C3 equatorial; C11 on C12 axial	0.064
4	C4 on C3 equatorial; C11 on C12 axial	0.103
5	differs in other angles	0.164

**CP(C)CN(C=O)CN**

conformer	shape	ΔE (eV)
1	C1-P2-C4-N5 174°; P2-C4-N5-C6 -103°; C4-N5-C6-O7 2°; C4-N5-C8-N9 -80°; N5-C8-N9-H21 -61°	0.000
2	C1-P2-C4-N5 180°; P2-C4-N5-C6 -103°; C4-N5-C6-O7 1°; C4-N5-C8-N9 72°; N5-C8-N9-H21 -68°	0.020
3	C1-P2-C4-N5 80°; P2-C4-N5-C6 -102°; C4-N5-C6-O7 2°; C4-N5-C8-N9 66°; N5-C8-N9-H21 77°	0.033
4	C1-P2-C4-N5 48°; P2-C4-N5-C6 96°; C4-N5-C6-O7 -5°; C4-N5-C8-N9 -72°; N5-C8-N9-H21 66°	0.047
5	C1-P2-C4-N5 -55°; P2-C4-N5-C6 101°; C4-N5-C6-O7 169°; C4-N5-C8-N9 -79°; N5-C8-N9-H21 168°	0.095

**CCOCC(=O)NC1([C@H](O)N(O)[C@@]23C[C@H](C)C[C@@H]2CCN3)CC1**

conformer	shape	ΔE (eV)
1	C1-C2-O3-C4 -85°; C2-O3-C4-C5 -89°; O3-C4-C5-O6 162°; C4-C5-N7-C8 -176°; C5-N7-C8-C9 -69°; hydrogen bond O10-H···O6 1.83 Å; hydrogen bond N21-H···O10 2.08 Å	0.000
2	C1-C2-O3-C4 180°; C2-O3-C4-C5 -173°; O3-C4-C5-O6 179°; C4-C5-N7-C8 174°; C5-N7-C8-C9 -77°; hydrogen bond N7-H···N21 2.05 Å; hydrogen bond O10-H···O6 1.93 Å	0.009
3	C1-C2-O3-C4 -60°; C2-O3-C4-C5 -64°; O3-C4-C5-O6 86°; C4-C5-N7-C8 9°; C5-N7-C8-C9 72°; hydrogen bond O10-H···N21 2.06 Å; hydrogen bond N21-H···O12 2.23 Å	0.072
4	C1-C2-O3-C4 -80°; C2-O3-C4-C5 -92°; O3-C4-C5-O6 176°; C4-C5-N7-C8 -169°; C5-N7-C8-C9 -134°; hydrogen bond N7-H···O3 2.09 Å; hydrogen bond O10-H···O12 1.99 Å; hydrogen bond O12-H···N21 1.91 Å	0.256
5	C1-C2-O3-C4 -73°; C2-O3-C4-C5 -172°; O3-C4-C5-O6 -180°; C4-C5-N7-C8 176°; C5-N7-C8-C9 69°; hydrogen bond O10-H···O6 1.81 Å; hydrogen bond N21-H···O12 2.10 Å	0.265

**CC(=O)O[C@H](N)C(=O)NC[N+](=O)[O-]**

conformer	shape	ΔE (eV)
1	C1-C2-O4-C5 -171°; C2-O4-C5-N6 -156°; O4-C5-N6-H18 67°; O4-C5-C7-O8 -18°; C5-C7-N9-C10 -169°	0.000
2	C1-C2-O4-C5 -179°; C2-O4-C5-N6 -77°; O4-C5-N6-H18 -48°; O4-C5-C7-O8 -35°; C5-C7-N9-C10 165°	0.013
3	C1-C2-O4-C5 -178°; C2-O4-C5-N6 -74°; O4-C5-N6-H18 71°; O4-C5-C7-O8 -92°; C5-C7-N9-C10 -169°	0.152
4	C1-C2-O4-C5 -178°; C2-O4-C5-N6 -172°; O4-C5-N6-H18 73°; O4-C5-C7-O8 -148°; C5-C7-N9-C10 -166°	0.223

**C=C/C=C(/C=O)C(=O)C(=O)O**

conformer	shape	ΔE (eV)
1	C1-C2-C3-C4 -179°; C3-C4-C5-O6 -7°; C3-C4-C7-O8 -30°; C4-C7-C9-O10 -5°; C7-C9-O11-H17 1°; hydrogen bond O11-H···O8 1.98 Å	0.000
2	C1-C2-C3-C4 -179°; C3-C4-C5-O6 172°; C3-C4-C7-O8 -31°; C4-C7-C9-O10 -49°; C7-C9-O11-H17 178°	0.027
3	C1-C2-C3-C4 -177°; C3-C4-C5-O6 6°; C3-C4-C7-O8 142°; C4-C7-C9-O10 -3°; C7-C9-O11-H17 2°; hydrogen bond O11-H···O8 1.97 Å	0.039
4	C1-C2-C3-C4 -179°; C3-C4-C5-O6 175°; C3-C4-C7-O8 -30°; C4-C7-C9-O10 134°; C7-C9-O11-H17 -180°	0.076
5	C1-C2-C3-C4 -180°; C3-C4-C5-O6 -6°; C3-C4-C7-O8 -26°; C4-C7-C9-O10 -24°; C7-C9-O11-H17 177°	0.111

**C=C/C=C(\C=O)C(=O)C(=O)O**

conformer	shape	ΔE (eV)
1	C1-C2-C3-C4 180°; C3-C4-C5-O6 1°; C3-C4-C7-O8 -166°; C4-C7-C9-O10 4°; C7-C9-O11-H17 -1°; hydrogen bond O11-H···O8 1.91 Å	0.000
2	C1-C2-C3-C4 180°; C3-C4-C5-O6 -27°; C3-C4-C7-O8 -17°; C4-C7-C9-O10 -4°; C7-C9-O11-H17 1°; hydrogen bond O11-H···O8 1.98 Å	0.057
3	C1-C2-C3-C4 180°; C3-C4-C5-O6 -1°; C3-C4-C7-O8 174°; C4-C7-C9-O10 -50°; C7-C9-O11-H17 176°	0.124
4	C1-C2-C3-C4 180°; C3-C4-C5-O6 164°; C3-C4-C7-O8 -21°; C4-C7-C9-O10 -52°; C7-C9-O11-H17 177°	0.137